# Computed bond lengths and angles (isolated molecules, atoms numbered as in the SMILES, hydrogens last)

## Clc1ccoc1

bond	length (Å)
Cl1-C2	1.709
C2:C3	1.429
C3:C4	1.354
C4:O5	1.358
O5:C6	1.358
C6:C2	1.355
C3-H7	1.074
C4-H8	1.074
C6-H9	1.073

angle	value (degrees)
Cl1-C2-C3	126.4
Cl1-C2-C6	126.4
C3-C2-C6	107.2
C2-C3-C4	105.1
C3-C4-O5	111.0
C4-O5-C6	107.0
O5-C6-C2	109.6

## Clc1cocc1-c1ccccc1

bond	length (Å)
Cl1-C2	1.711
C2:C3	1.354
C3:O4	1.357
O4:C5	1.357
C5:C6	1.360
C6-C7	1.467
C7:C8	1.397
C8:C9	1.389
C9:C10	1.391
C10:C11	1.391
C11:C12	1.389
C6:C2	1.439
C12:C7	1.397
C3-H13	1.073
C5-H14	1.074
C8-H15	1.081
C9-H16	1.081
C10-H17	1.081
C11-H18	1.081
C12-H19	1.082

angle	value (degrees)
Cl1-C2-C3	125.5
Cl1-C2-C6	127.0
C3-C2-C6	107.5
C2-C3-O4	109.8
C3-O4-C5	106.9
O4-C5-C6	111.6
C5-C6-C7	126.7
C5-C6-C2	104.2
C7-C6-C2	129.1
C6-C7-C8	121.1
C6-C7-C12	120.0
C8-C7-C12	118.9
C7-C8-C9	120.4
C8-C9-C10	120.3